Heats of reaction (computed, isolated molecules, 298.15 K, from a machine-learned potential, ±3 kJ/mol)

| reaction | reaction enthalpy (kJ/mol) | ΔG (kJ/mol) |
| --- | --- | --- |
| CC(=O)NCNC(=O)c1cccc(C(C)=O)c1 + chlorine, ClCl → CC(=O)NCNC(=O)c1cc(Cl)cc(C(C)=O)c1 + hydrogen chloride, Cl | -119 | -117 |
| CCC1CCCC(OC(C)=O)C1 + methane, C → ethane, CC + CCC1CCCC(OC=O)C1 | 41 | 40 |
| FC(F)(F)C1CN(Br)CCO1 + methane, C → CC1CN(Br)CCO1 + fluoroform, FC(F)F | 13 | 6 |
| COc1cccc(CCO)c1 + nitric acid, O[N+](=O)[O-] → COc1cc(CCO)ccc1[N+](=O)[O-] + water, O | -103 | -98 |
| FC(F)n1ncnn1 + chlorine, ClCl → FC(F)(Cl)n1ncnn1 + hydrogen chloride, Cl | -94 | -90 |